Conformers of C1CCN[C@@H]2CCCCSC[C@@H]2CC1, computed (gas phase, atoms numbered as in the SMILES, hydrogens last, ±0.1 kcal/mol):

| conformer | shape | ΔE (kcal/mol) |
| --- | --- | --- |
| 1 | differs in other angles | 0.00 |
| 2 | differs in other angles | 2.27 |
| 3 | differs in other angles | 2.77 |
| 4 | differs in other angles | 3.06 |
| 5 | differs in other angles | 4.53 |